Bond dissociation enthalpy by substituent (calculated, isolated molecules, 298.15 K, ±0.5 kcal/mol)

substituent: molecule | product | bond dissociation enthalpy (kcal/mol)
tert-butyl: CC(C)(C)c1cccnc1C(N)=O | CC(C)(C)c1[c]ccnc1C(N)=O + [H] | 109.6
isopropyl: CC(C)c1cccnc1C(N)=O | CC(C)c1[c]ccnc1C(N)=O + [H] | 111.0
vinyl: C=Cc1cccnc1C(N)=O | C=Cc1[c]ccnc1C(N)=O + [H] | 111.9
allyl: C=CCc1cccnc1C(N)=O | C=CCc1[c]ccnc1C(N)=O + [H] | 112.5
hydroxymethyl: NC(=O)c1ncccc1CO | NC(=O)c1ncc[c]c1CO + [H] | 112.6
methylthio: CSc1cccnc1C(N)=O | CSc1[c]ccnc1C(N)=O + [H] | 113.0
acetoxy: CC(=O)Oc1cccnc1C(N)=O | CC(=O)Oc1[c]ccnc1C(N)=O + [H] | 114.7
formyl: NC(=O)c1ncccc1C=O | NC(=O)c1ncc[c]c1C=O + [H] | 114.8

tert-butyl: CC(C)(C)c1ccnc(C=O)c1 | CC(C)(C)c1[c]cnc(C=O)c1 + [H] | 112.4
isopropyl: CC(C)c1ccnc(C=O)c1 | CC(C)c1[c]cnc(C=O)c1 + [H] | 113.1
ethyl: CCc1ccnc(C=O)c1 | CCc1[c]cnc(C=O)c1 + [H] | 113.5
benzyl: O=Cc1cc(Cc2ccccc2)ccn1 | O=Cc1cc(Cc2ccccc2)[c]cn1 + [H] | 113.7
acetyl: CC(=O)c1ccnc(C=O)c1 | CC(=O)c1[c]cnc(C=O)c1 + [H] | 113.9
mercapto: O=Cc1cc(S)ccn1 | O=Cc1cc(S)[c]cn1 + [H] | 114.0
acetamido: CC(=O)Nc1ccnc(C=O)c1 | CC(=O)Nc1[c]cnc(C=O)c1 + [H] | 114.2
fluoro: O=Cc1cc(F)ccn1 | O=Cc1cc(F)[c]cn1 + [H] | 116.2